**Effects of one substituent, computed (gas phase, 298.15 K, from a machine-learned potential, ±1.9 kJ/mol)**

**Bond dissociation enthalpy**

| substituent | molecule | product | bond dissociation enthalpy (kJ/mol) |
| --- | --- | --- | --- |
| bromo | CC(CBr)CN(C)C | C[CH]CBr + [CH2]N(C)C | 323.8 |
| amino | CC(CN)CN(C)C | C[CH]CN + [CH2]N(C)C | 338.1 |
| methoxycarbonyl | COC(=O)CC(C)CN(C)C | C[CH]CC(=O)OC + [CH2]N(C)C | 341.8 |
| acetyl | CC(=O)CC(C)CN(C)C | C[CH]CC(C)=O + [CH2]N(C)C | 342.3 |
| hydroxy | CC(CO)CN(C)C | C[CH]CO + [CH2]N(C)C | 349.6 |

| substituent | molecule | product | bond dissociation enthalpy (kJ/mol) |
| --- | --- | --- | --- |
| tert-butyl | CSCC(N)CC(C)(C)C | CSCC([NH])CC(C)(C)C + [H] | 420.9 |
| methylthio | CSCC(N)CSC | CSCC([NH])CSC + [H] | 422.3 |
| aminomethyl | CSCC(N)CCN | CSCC([NH])CCN + [H] | 422.4 |
| cyclopropyl | CSCC(N)CC1CC1 | CSCC([NH])CC1CC1 + [H] | 425.2 |
| isopropyl | CSCC(N)CC(C)C | CSCC([NH])CC(C)C + [H] | 425.5 |

**Proton affinity**

| substituent | molecule | product | proton affinity (kJ/mol) |
| --- | --- | --- | --- |
| fluoro | CC(C)(C)CC(=O)NCF | CC(C)(C)CC(=[OH+])NCF | 874.0 |
| ethynyl | C#CCNC(=O)CC(C)(C)C | C#CCNC(=[OH+])CC(C)(C)C | 903.2 |
| acetyl | CC(=O)CNC(=O)CC(C)(C)C | CC(=O)CNC(=[OH+])CC(C)(C)C | 917.0 |
| carbamoyl | CC(C)(C)CC(=O)NCC(N)=O | CC(C)(C)CC(=[OH+])NCC(N)=O | 927.7 |
| 4-aminophenyl | CC(C)(C)CC(=O)NCc1ccc(N)cc1 | CC(C)(C)CC(=[OH+])NCc1ccc(N)cc1 | 939.5 |